**Computed heats of reaction (isolated molecules, 298.15 K, machine-learned potential, ±0.7 kcal/mol)**

| reaction | type | heat of reaction (kcal/mol) |
| --- | --- | --- |
| N#CC(N)CCO ⇌ C=CC(N)C#N + O | loss of water | 12.1 |
| N#CC(N)CCO + C ⇌ CCCO + N#CCN | exchange of groups with methane | 7.3 |
| N#CC(N)CCO + O ⇌ NC(=O)C(N)CCO | addition of water to the C≡N bond | -21.4 |
| N#CC(N)CCO + ClCl ⇌ N#CC(N)CC(O)Cl + Cl | chlorination of a saturated carbon | -35.1 |
| N#CC(N)COC(F)(F)F + C ⇌ CC(N)C#N + COC(F)(F)F | exchange of groups with methane | 2.4 |
| N#CC(N)COC(F)(F)F + ClCl ⇌ N#CC(N)(Cl)COC(F)(F)F + Cl | chlorination of a saturated carbon | -27.6 |
| N#CC(N)COC(F)(F)F + C ⇌ CCOC(F)(F)F + N#CCN | exchange of groups with methane | 2.1 |
| N#CC(N)COC(F)(F)F + ClCl ⇌ N#CC(N)C(Cl)OC(F)(F)F + Cl | chlorination of a saturated carbon | -27.1 |
| N#CC(N)Cc1ccc(F)cc1 + ClCl ⇌ N#CC(N)(Cl)Cc1ccc(F)cc1 + Cl | chlorination of a saturated carbon | -29.1 |
| N#CC(N)Cc1ccc(F)cc1 + O[N+](=O)[O-] ⇌ N#CC(N)Cc1ccc(F)cc1[N+](=O)[O-] + O | nitration of the aromatic ring with nitric acid | -26.2 |
| N#CC(N)Cc1ccc(F)cc1 + O[N+](=O)[O-] ⇌ N#CC(N)Cc1ccc(F)c([N+](=O)[O-])c1 + O | nitration of the aromatic ring with nitric acid | -22.9 |
| N#CC(N)Cc1ccc(F)cc1 + ClCl ⇌ N#CC(N)C(Cl)c1ccc(F)cc1 + Cl | chlorination of a saturated carbon | -27.5 |